Conformers of CC(=O)O[C@H](F)CC(F)(F)F (calculated, isolated molecules, atoms numbered as in the SMILES, hydrogens last, ±0.4 kJ/mol):

| conformer | shape | relative energy (kJ/mol) |
| --- | --- | --- |
| 1 | C1-C2-O4-C5 179°; C2-O4-C5-F6 -86°; O4-C5-C7-C8 -73°; C5-C7-C8-F9 -175° | 0.00 |
| 2 | C1-C2-O4-C5 177°; C2-O4-C5-F6 -82°; O4-C5-C7-C8 -173°; C5-C7-C8-F9 57° | 2.08 |
| 3 | C1-C2-O4-C5 176°; C2-O4-C5-F6 -153°; O4-C5-C7-C8 -176°; C5-C7-C8-F9 -66° | 6.45 |
| 4 | C1-C2-O4-C5 175°; C2-O4-C5-F6 -83°; O4-C5-C7-C8 48°; C5-C7-C8-F9 -72° | 8.16 |